Reaction thermochemistry, calculated (isolated molecules, 298.15 K, machine-learned potential, ±3 kJ/mol)

reaction	reaction enthalpy (kJ/mol)	ΔG (kJ/mol)
O=CC=CC(O)C(F)(F)F + CO (methanol) ⇌ COC(O)C=CC(O)C(F)(F)F	-38.9	14.7
O=CC=CC(O)C(F)(F)F + Br (hydrogen bromide) ⇌ O=CC(Br)CC(O)C(F)(F)F	-64.8	-18.8
O=CC=CC(O)C(F)(F)F + Br (hydrogen bromide) ⇌ O=CCC(Br)C(O)C(F)(F)F	-61.6	-13.8
O=CC=CC(O)C(F)(F)F + O (water) ⇌ OC(O)C=CC(O)C(F)(F)F	-20.2	27.5
O=CC=CC(O)C(F)(F)F + C#N (hydrogen cyanide) ⇌ N#CC(O)C=CC(O)C(F)(F)F	-43.1	3.2
O=CC=CC(O)C(F)(F)F + O (water) ⇌ O=CCC(O)C(O)C(F)(F)F	-46.7	6.7
O=CC=CC(O)C(F)(F)F + C (methane) ⇌ CC(F)(F)F + O=CC=CCO	0.1	-6.7
O=CC=CC(O)C(F)(F)F + C=CC=C (1,3-butadiene) ⇌ O=CC1CC=CCC1C(O)C(F)(F)F	-162.0	-97.4
CSc1cc2ccc(C#N)cc2o1 + OO (hydrogen peroxide) ⇌ CS(=O)c1cc2ccc(C#N)cc2o1 + O (water)	-194.3	-187.5
CSc1cc2ccc(C#N)cc2o1 + ClCl (chlorine) ⇌ CSc1cc2c(Cl)cc(C#N)cc2o1 + Cl (hydrogen chloride)	-120.1	-116.4
CSc1cc2ccc(C#N)cc2o1 + C (methane) ⇌ C#N (hydrogen cyanide) + CSc1cc2ccc(C)cc2o1	38.2	33.6
CSc1cc2ccc(C#N)cc2o1 + ClCl (chlorine) ⇌ CSc1cc2ccc(C#N)c(Cl)c2o1 + Cl (hydrogen chloride)	-108.4	-105.9
CSc1cc2ccc(C#N)cc2o1 + O[N+](=O)[O-] (nitric acid) ⇌ CSc1oc2cc(C#N)ccc2c1[N+](=O)[O-] + O (water)	-117.0	-108.7
CSc1cc2ccc(C#N)cc2o1 + ClCl (chlorine) ⇌ N#Cc1ccc2cc(SCCl)oc2c1 + Cl (hydrogen chloride)	-109.0	-104.3
CSc1cc2ccc(C#N)cc2o1 + O (water) ⇌ CSc1cc2ccc(C(N)=O)cc2o1	-73.9	-26.0
CSc1cc2ccc(C#N)cc2o1 + O[N+](=O)[O-] (nitric acid) ⇌ CSc1cc2ccc(C#N)c([N+](=O)[O-])c2o1 + O (water)	-83.3	-77.1
Cn1cccn1 + ClCl (chlorine) ⇌ Cn1cc(Cl)cn1 + Cl (hydrogen chloride)	-108.0	-106.4
Cn1cccn1 + O[N+](=O)[O-] (nitric acid) ⇌ Cn1cc([N+](=O)[O-])cn1 + O (water)	-119.3	-114.1
Cn1cccn1 + O[N+](=O)[O-] (nitric acid) ⇌ Cn1ccc([N+](=O)[O-])n1 + O (water)	-113.8	-108.9
Cn1cccn1 + ClCl (chlorine) ⇌ Cn1ccc(Cl)n1 + Cl (hydrogen chloride)	-116.3	-114.5
Cn1cccn1 + ClCl (chlorine) ⇌ ClCn1cccn1 + Cl (hydrogen chloride)	-114.8	-111.2